Reaction thermochemistry (calculated, isolated molecules, 298.15 K, from a machine-learned potential, ±2 kJ/mol)

reaction                         reaction enthalpy (kJ/mol)  ΔG (kJ/mol)  log10 K
CCCSCN + C = CC + CCSCN          11.7                        8.8          -1.5
CCCSCN + ClCl = NCSCCCCl + Cl    -121.3                      -116.8       20.5
CCCSCN + ClCl = CC(Cl)CSCN + Cl  -130.0                      -123.8       21.7
CCCSCN + OO = CCCS(=O)CN + O     -221.0                      -214.5       37.6